C60 fullerenes with a closed shell (from a machine-learned potential, ±0.17 eV), computed

C60 no. 1081: pairs of pentagons that share an edge 7; roundness (shortest over longest axis) 0.79; energy above the lowest C60 cage with a closed shell 6.18 eV. C60 no. 1505: pairs of pentagons that share an edge 6; roundness (shortest over longest axis) 0.74; energy above the lowest C60 cage with a closed shell 6.26 eV. C60 no. 5: pairs of pentagons that share an edge 14; roundness (shortest over longest axis) 0.49; energy above the lowest C60 cage with a closed shell 13.47 eV. C60 no. 346: pairs of pentagons that share an edge 9; roundness (shortest over longest axis) 0.65; energy above the lowest C60 cage with a closed shell 8.67 eV.

---

C60 fullerenes with a closed shell (from a machine-learned potential, ±17 kJ/mol)

- C60 no. 1757: pairs of pentagons that share an edge 4, roundness (shortest over longest axis) 0.87, energy above the lowest C60 cage with a closed shell 342 kJ/mol
- C60 no. 1566: pairs of pentagons that share an edge 6, roundness (shortest over longest axis) 0.74, energy above the lowest C60 cage with a closed shell 563 kJ/mol
- C60 no. 1139: pairs of pentagons that share an edge 6, roundness (shortest over longest axis) 0.71, energy above the lowest C60 cage with a closed shell 600 kJ/mol
- C60 no. 1351: pairs of pentagons that share an edge 7, roundness (shortest over longest axis) 0.77, energy above the lowest C60 cage with a closed shell 622 kJ/mol
- C60 no. 943: pairs of pentagons that share an edge 7, roundness (shortest over longest axis) 0.73, energy above the lowest C60 cage with a closed shell 639 kJ/mol
- C60 no. 1371: pairs of pentagons that share an edge 7, roundness (shortest over longest axis) 0.87, energy above the lowest C60 cage with a closed shell 674 kJ/mol
- C60 no. 1453: pairs of pentagons that share an edge 7, roundness (shortest over longest axis) 0.73, energy above the lowest C60 cage with a closed shell 686 kJ/mol
- C60 no. 641: pairs of pentagons that share an edge 8, roundness (shortest over longest axis) 0.73, energy above the lowest C60 cage with a closed shell 689 kJ/mol
- C60 no. 358: pairs of pentagons that share an edge 8, roundness (shortest over longest axis) 0.68, energy above the lowest C60 cage with a closed shell 718 kJ/mol
- C60 no. 737: pairs of pentagons that share an edge 8, roundness (shortest over longest axis) 0.69, energy above the lowest C60 cage with a closed shell 759 kJ/mol
- C60 no. 526: pairs of pentagons that share an edge 8, roundness (shortest over longest axis) 0.66, energy above the lowest C60 cage with a closed shell 767 kJ/mol
- C60 no. 1311: pairs of pentagons that share an edge 9, roundness (shortest over longest axis) 0.68, energy above the lowest C60 cage with a closed shell 780 kJ/mol
- C60 no. 228: pairs of pentagons that share an edge 9, roundness (shortest over longest axis) 0.69, energy above the lowest C60 cage with a closed shell 780 kJ/mol
- C60 no. 650: pairs of pentagons that share an edge 8, roundness (shortest over longest axis) 0.64, energy above the lowest C60 cage with a closed shell 849 kJ/mol
- C60 no. 605: pairs of pentagons that share an edge 9, roundness (shortest over longest axis) 0.72, energy above the lowest C60 cage with a closed shell 854 kJ/mol
- C60 no. 485: pairs of pentagons that share an edge 9, roundness (shortest over longest axis) 0.63, energy above the lowest C60 cage with a closed shell 859 kJ/mol
- C60 no. 182: pairs of pentagons that share an edge 10, roundness (shortest over longest axis) 0.70, energy above the lowest C60 cage with a closed shell 864 kJ/mol
- C60 no. 404: pairs of pentagons that share an edge 10, roundness (shortest over longest axis) 0.62, energy above the lowest C60 cage with a closed shell 917 kJ/mol
- C60 no. 297: pairs of pentagons that share an edge 10, roundness (shortest over longest axis) 0.59, energy above the lowest C60 cage with a closed shell 928 kJ/mol
- C60 no. 642: pairs of pentagons that share an edge 11, roundness (shortest over longest axis) 0.68, energy above the lowest C60 cage with a closed shell 956 kJ/mol
- C60 no. 72: pairs of pentagons that share an edge 10, roundness (shortest over longest axis) 0.58, energy above the lowest C60 cage with a closed shell 966 kJ/mol
- C60 no. 67: pairs of pentagons that share an edge 10, roundness (shortest over longest axis) 0.59, energy above the lowest C60 cage with a closed shell 974 kJ/mol
- C60 no. 247: pairs of pentagons that share an edge 11, roundness (shortest over longest axis) 0.65, energy above the lowest C60 cage with a closed shell 996 kJ/mol
- C60 no. 322: pairs of pentagons that share an edge 11, roundness (shortest over longest axis) 0.63, energy above the lowest C60 cage with a closed shell 996 kJ/mol
- C60 no. 133: pairs of pentagons that share an edge 10, roundness (shortest over longest axis) 0.59, energy above the lowest C60 cage with a closed shell 1052 kJ/mol
- C60 no. 1218: pairs of pentagons that share an edge 9, roundness (shortest over longest axis) 0.61, energy above the lowest C60 cage with a closed shell 1078 kJ/mol
- C60 no. 56: pairs of pentagons that share an edge 12, roundness (shortest over longest axis) 0.57, energy above the lowest C60 cage with a closed shell 1173 kJ/mol
- C60 no. 63: pairs of pentagons that share an edge 12, roundness (shortest over longest axis) 0.55, energy above the lowest C60 cage with a closed shell 1179 kJ/mol
- C60 no. 294: pairs of pentagons that share an edge 12, roundness (shortest over longest axis) 0.51, energy above the lowest C60 cage with a closed shell 1184 kJ/mol
- C60 no. 1247: pairs of pentagons that share an edge 10, roundness (shortest over longest axis) 0.58, energy above the lowest C60 cage with a closed shell 1248 kJ/mol

---

Isomers of C54 with a closed shell (from a machine-learned potential, ±4 kcal/mol)

cage,pairs of pentagons that share an edge,roundness (shortest over longest axis),energy above the lowest C54 cage with a closed shell (kcal/mol)
C54 no. 485,7,0.85,53.7
C54 no. 565,7,0.84,67.7
C54 no. 428,7,0.73,74.3
C54 no. 558,8,0.80,76.7
C54 no. 169,8,0.71,81.3
C54 no. 443,8,0.71,88.3
C54 no. 559,8,0.70,100.6
C54 no. 293,9,0.70,105.5
C54 no. 141,10,0.65,119.9
C54 no. 290,10,0.69,122.8
C54 no. 204,10,0.66,135.0
C54 no. 33,12,0.60,191.4

---

| cage | pairs of pentagons that share an edge | roundness (shortest over longest axis) | energy above the lowest C54 cage with a closed shell (kcal/mol) |
| --- | --- | --- | --- |
| C54 no. 515 | 7 | 0.76 | 77.0 |
| C54 no. 319 | 9 | 0.81 | 90.9 |
| C54 no. 51 | 11 | 0.65 | 134.5 |
| C54 no. 48 | 11 | 0.64 | 148.0 |

---

Isomers of C58 with a closed shell (from a machine-learned potential, ±4 kcal/mol)

cage          pairs of pentagons that share an edge  roundness (shortest over longest axis)  energy above the lowest C58 cage with a closed shell (kcal/mol)
C58 no. 1171  6                                      0.84                                    51.4
C58 no. 1065  6                                      0.77                                    51.8
C58 no. 1029  7                                      0.74                                    72.2
C58 no. 1070  7                                      0.74                                    74.7
C58 no. 612   8                                      0.76                                    91.8
C58 no. 788   8                                      0.64                                    92.9
C58 no. 1038  8                                      0.76                                    94.7
C58 no. 390   9                                      0.71                                    100.5
C58 no. 152   10                                     0.68                                    121.0
C58 no. 887   8                                      0.67                                    124.9
C58 no. 89    10                                     0.66                                    126.0
C58 no. 15    13                                     0.51                                    200.2

---

Isomers of C60 with a closed shell (machine-learned potential, ±17 kJ/mol)

C60 no. 1288: pairs of pentagons that share an edge 7; roundness (shortest over longest axis) 0.74; energy above the lowest C60 cage with a closed shell 681 kJ/mol. C60 no. 1221: pairs of pentagons that share an edge 7; roundness (shortest over longest axis) 0.67; energy above the lowest C60 cage with a closed shell 727 kJ/mol. C60 no. 913: pairs of pentagons that share an edge 9; roundness (shortest over longest axis) 0.80; energy above the lowest C60 cage with a closed shell 787 kJ/mol. C60 no. 202: pairs of pentagons that share an edge 13; roundness (shortest over longest axis) 0.64; energy above the lowest C60 cage with a closed shell 1128 kJ/mol.